**Calculated geometry (gas phase, Å, at the energy minimum)**

O=[N+]([O-])CNc1cccc(CO)c1, C8H10N2O3:

23
O=[N+]([O-])CNc1cccc(CO)c1
O 1.7924 1.5520 -2.0310
N 0.6298 1.7852 -2.3041
O 0.0905 1.5943 -3.3807
C -0.2486 2.4216 -1.2105
N 0.2117 2.1922 0.0911
C 0.2323 0.8910 0.6207
C 0.9456 0.6658 1.8006
C 0.9687 -0.5974 2.3668
C 0.2800 -1.6511 1.7716
C -0.4382 -1.4313 0.6029
C -1.2122 -2.5548 -0.0401
O -1.2570 -2.4736 -1.4529
C -0.4559 -0.1621 0.0244
H -0.2364 3.4809 -1.4492
H -1.2368 2.0147 -1.3946
H 1.0159 2.7393 0.3481
H 1.4836 1.4826 2.2640
H 1.5350 -0.7641 3.2720
H 0.3114 -2.6396 2.2098
H -2.2530 -2.5180 0.2811
H -0.8002 -3.5122 0.2900
H -0.3548 -2.4824 -1.7811
H -1.0038 -0.0328 -0.8988

Rotational constants (GHz): 1.082, 0.600, 0.432

Cc1noc(N(O)/C=N\O)n1, C4H6N4O3:

17
Cc1noc(N(O)/C=N\O)n1
C 2.2928 -0.6846 -2.5249
C 1.7182 -0.4734 -1.1746
N 2.4321 -0.5959 -0.0925
O 1.5048 -0.3140 0.9476
C 0.3644 -0.0607 0.3270
N -0.7211 0.3070 1.0761
O -0.6261 -0.1116 2.4112
C -1.9859 0.2342 0.4852
N -3.0584 0.6923 0.9999
O -2.8120 1.3211 2.2325
N 0.3977 -0.1374 -0.9684
H 1.7543 -1.4804 -3.0350
H 3.3425 -0.9492 -2.4453
H 2.1897 0.2236 -3.1150
H -1.0633 0.6052 2.8897
H -2.0432 -0.1958 -0.5034
H -3.6864 1.6195 2.4899

Rotational constants (GHz): 3.289, 0.608, 0.523

C[C@H](c1c[nH]nn1)[C@]12CCCC[C@H]1OCN2, C11H18N4O:

34
C[C@H](c1c[nH]nn1)[C@]12CCCC[C@H]1OCN2
C 0.5812 -1.4257 2.1531
C -0.0268 -1.0132 0.8088
C 0.2691 -2.0701 -0.2106
C -0.5838 -2.8905 -0.9042
N 0.2345 -3.6477 -1.6687
N 1.5190 -3.3340 -1.4763
N 1.5446 -2.3804 -0.5896
C 0.4165 0.3930 0.3556
C -0.1233 1.4829 1.2921
C -1.5963 1.8070 1.0683
C -1.8232 2.2657 -0.3661
C -1.3846 1.1827 -1.3416
C 0.0392 0.7220 -1.1020
O 0.9500 1.7623 -1.4395
C 2.1239 1.5893 -0.6303
N 1.8828 0.5056 0.3028
H 1.6659 -1.4567 2.0851
H 0.2254 -2.4179 2.4282
H 0.3062 -0.7359 2.9472
H -1.1142 -0.9809 0.9162
H -1.6530 -2.9914 -0.9149
H 0.0013 -4.3760 -2.3198
H 0.4542 2.3918 1.1136
H 0.0696 1.1995 2.3253
H -1.9070 2.5812 1.7711
H -2.2201 0.9316 1.2759
H -2.8729 2.5117 -0.5321
H -1.2433 3.1723 -0.5500
H -1.4734 1.5230 -2.3740
H -2.0389 0.3105 -1.2366
H 0.2472 -0.1527 -1.7288
H 2.2916 2.5338 -0.1118
H 2.9870 1.3625 -1.2564
H 2.2510 -0.3554 -0.0899

Rotational constants (GHz): 0.887, 0.409, 0.403

C[C@H](c1c[nH]nn1)[C@]12CCCC[C@@H]1OCN2, C11H18N4O:

34
C[C@H](c1c[nH]nn1)[C@]12CCCC[C@@H]1OCN2
C 2.3850 -0.7129 0.2502
C 0.8897 -0.6389 -0.0802
C 0.6916 -0.9405 -1.5329
C -0.1395 -1.8418 -2.1471
N 0.1103 -1.6776 -3.4638
N 1.0442 -0.7454 -3.6775
N 1.4038 -0.3008 -2.5060
C 0.2741 0.7263 0.3571
C 0.5148 0.9747 1.8455
C -0.2269 -0.0863 2.6716
C -1.7184 -0.2010 2.3182
C -2.0031 -0.3098 0.8097
C -1.2408 0.8150 0.1644
O -1.3966 1.0098 -1.2252
C -0.4271 2.0260 -1.4738
N 0.6968 1.8129 -0.5413
H 2.9287 0.1287 -0.1775
H 2.8116 -1.6225 -0.1698
H 2.5545 -0.7224 1.3246
H 0.3939 -1.4360 0.4732
H -0.8701 -2.5358 -1.7759
H -0.2990 -2.1489 -4.2501
H 1.5750 0.9860 2.0932
H 0.1292 1.9695 2.0775
H -0.1358 0.1496 3.7327
H 0.2561 -1.0570 2.5379
H -2.2295 0.6912 2.6891
H -2.1543 -1.0508 2.8444
H -1.6957 -1.2785 0.4139
H -3.0718 -0.2049 0.6220
H -1.5536 1.7445 0.6684
H -0.8872 2.9984 -1.2778
H -0.1096 1.9599 -2.5120
H 1.4996 1.5190 -1.0828

Rotational constants (GHz): 0.939, 0.447, 0.429

C[C@H](c1c[nH]nn1)[C@@]12CCCC[C@@H]1OCN2, C11H18N4O:

34
C[C@H](c1c[nH]nn1)[C@@]12CCCC[C@@H]1OCN2
C -1.5118 -1.4862 -1.7179
C -1.3144 -0.4927 -0.5748
C -1.6336 0.9000 -1.0192
C -2.4685 1.8217 -0.4377
N -2.3913 2.8985 -1.2487
N -1.5662 2.6790 -2.2798
N -1.1059 1.4680 -2.1446
C 0.0906 -0.6209 0.0763
C 1.2030 -0.5289 -0.9639
C 2.5995 -0.3484 -0.3763
C 2.6276 0.8137 0.6063
C 1.6626 0.5288 1.7480
C 0.2316 0.3635 1.2511
O -0.5848 -0.2263 2.2612
C -0.5518 -1.6464 2.0573
N 0.1136 -1.9107 0.7922
H -2.5603 -1.5122 -2.0121
H -1.2115 -2.4827 -1.4005
H -0.9316 -1.1956 -2.5911
H -2.0323 -0.7310 0.2126
H -3.0734 1.7945 0.4497
H -2.8611 3.7829 -1.1769
H 0.9834 0.3197 -1.6143
H 1.1667 -1.4212 -1.5902
H 2.9271 -1.2574 0.1389
H 3.3066 -0.1872 -1.1905
H 2.3367 1.7337 0.0902
H 3.6349 0.9695 0.9935
H 1.6794 1.3151 2.5031
H 1.9676 -0.3928 2.2528
H -0.1953 1.3397 1.0206
H -1.5876 -1.9862 2.0390
H -0.0279 -2.1431 2.8753
H 1.0781 -2.1583 0.9703

Rotational constants (GHz): 0.811, 0.434, 0.404

CSC(=O)CCC(=O)c1ccc(C(F)(F)F)cc1, C12H11F3O2S:

29
CSC(=O)CCC(=O)c1ccc(C(F)(F)F)cc1
C 3.9029 3.7695 -1.2725
S 2.4914 4.1753 -0.2362
C 1.3666 2.9546 -0.8311
O 1.6621 2.1445 -1.6775
C -0.0156 3.0458 -0.2188
C -0.7352 1.7136 -0.2987
C -0.0790 0.6770 0.5877
O 0.8528 0.9728 1.3072
C -0.6069 -0.7227 0.5672
C -1.6770 -1.1012 -0.2399
C -2.1364 -2.4145 -0.2283
C -1.5206 -3.3447 0.5955
C -1.9779 -4.7740 0.6218
F -1.0441 -5.5943 0.1219
F -3.0931 -4.9654 -0.0861
F -2.2224 -5.1856 1.8723
C -0.4484 -2.9769 1.4081
C 0.0052 -1.6704 1.3920
H 4.6983 4.4563 -0.9969
H 4.2103 2.7450 -1.0886
H 3.6466 3.8926 -2.3201
H -0.5638 3.8024 -0.7836
H 0.0665 3.3938 0.8097
H -1.7798 1.8196 0.0019
H -0.7311 1.3479 -1.3263
H -2.1603 -0.3808 -0.8835
H -2.9654 -2.7092 -0.8535
H 0.0209 -3.7129 2.0455
H 0.8335 -1.3580 2.0109

Rotational constants (GHz): 1.257, 0.117, 0.116